## Geometry, computed (gas phase, Å, at the energy minimum)

### NCC[C@@H]1CC[C@@H](C(F)(F)F)N1, C7H13F3N2

25
NCC[C@@H]1CC[C@@H](C(F)(F)F)N1
C 0.4668 0.3664 -0.3078
H 2.0247 -2.5476 0.0752
N -1.5618 2.4100 -0.0179
H -2.5001 2.7826 0.0293
F -1.7150 -1.8836 2.1563
H 2.0016 -1.3881 1.3931
C 1.7223 -0.4605 -0.5431
H 0.5777 0.9379 0.6213
F 0.1453 -2.8418 2.6824
H -0.3213 -2.7429 0.1763
C -1.2905 1.8784 -1.3544
C 0.1223 1.3186 -1.4402
C 0.0316 -1.7904 0.5755
H 0.2264 0.7940 -2.3926
F -0.0048 -0.6891 2.6834
N -0.5499 -0.6796 -0.1695
H -1.4292 2.6142 -2.1539
H -0.9371 3.1796 0.1873
H 1.7244 -0.8174 -1.5739
C 1.5586 -1.6321 0.4288
C -0.3821 -1.7962 2.0320
H -1.3947 -0.3239 0.2596
H -1.9992 1.0706 -1.5371
H 2.6376 0.1020 -0.3700
H 0.8464 2.1389 -1.4401

Rotational constants (GHz): 1.506, 0.598, 0.491

### NCC[C@@H]1CC[C@H](C(F)(F)F)N1, C7H13F3N2

25
NCC[C@@H]1CC[C@H](C(F)(F)F)N1
C -0.1652 -0.7159 -0.1279
H 2.0359 -0.6770 -1.8529
H -0.5290 -1.1192 -1.0809
H -0.6899 -0.8774 1.9410
N -0.0024 0.7395 -0.2081
F 2.2748 1.6255 1.2928
F 1.2845 3.1927 0.1936
H -3.1400 -0.7303 1.6571
C 2.0637 -0.2860 -0.8369
F 3.1793 2.4266 -0.4917
H -0.7626 1.1650 -0.7171
H -3.9047 0.0516 -0.5194
H -2.2900 0.7003 1.0896
H 1.2254 1.4981 -1.7849
H -3.2394 -1.4141 -0.6918
C -2.4664 -0.3544 0.8800
H -1.3165 -2.1766 0.9276
H 3.1071 -0.1756 -0.5510
H 1.5454 -1.0115 1.1352
N -3.0277 -0.4492 -0.4704
H 1.3932 -2.2477 -0.1238
C 1.2622 -1.1902 0.0973
C -1.1416 -1.0971 0.9714
C 1.2972 1.0470 -0.7927
C 2.0068 2.0758 0.0638

Rotational constants (GHz): 1.703, 0.524, 0.470